## Enthalpies of isomers, calculated (gas phase, 298.15 K, ±0.9 kJ/mol)

### C9H10O

isomer: ΔH relative to the lowest isomer listed (kJ/mol)
C=C/C(C)=C/c1ccco1: 0
C=C/C(C)=C\c1ccco1: 2

### C6H12FNO

CO[C@@H]1CC[C@H](F)CN1: 0
CO[C@@H]1CC[C@@H](F)CN1: 2

### C8H16O3

CC[C@@H](O)[C@H](O)CCC(C)=O: 0
CC[C@@H](O)[C@@H](O)CCC(C)=O: 3

### C13H15ClO

OC[C@@H]1C=CCC[C@H]1c1ccc(Cl)cc1: 0
OC[C@@H]1C=CCC[C@@H]1c1ccc(Cl)cc1: 8

### C16H21NOS

O=C([C@@H]1CCCc2ccccc2C1)[C@H]1CCSCN1: 0
O=C([C@@H]1CCCc2ccccc2C1)[C@@H]1CCSCN1: 11

### C6H7NO2

C[C@@H]1C[C@H](C#N)C(=O)O1: 0
C[C@@H]1C[C@@H](C#N)C(=O)O1: 0

### C11H13NO

CC#C/C=C/C=C/C=C/NC(C)=O: 0
CC#C/C=C/C=C/C=C\NC(C)=O: 2
CC#C/C=C/C=C\C=C\NC(C)=O: 5
CC#C/C=C/C=C\C=C/NC(C)=O: 8

### C5H9FO

COCC/C=C\F: 0
COCC/C=C/F: 3